**Electron affinities of radicals (computed, isolated molecules, 298.15 K, machine-learned potential, ±0.6 kcal/mol)**

radical: anion; electron affinity (kcal/mol)
C=C[C](CC(C=C)C(F)(F)F)S(C)(=O)=O: C=C[C-](CC(C=C)C(F)(F)F)S(C)(=O)=O; 53.1
[CH2]S(=O)(=O)C(C=C)CC(C=C)C(F)(F)F: C=CC(CC(C=C)S([CH2-])(=O)=O)C(F)(F)F; 58.7
C=C[C](CC(C=C)c1ccc(N)cc1)S(C)(=O)=O: C=C[C-](CC(C=C)c1ccc(N)cc1)S(C)(=O)=O; 49.5
[CH2]S(=O)(=O)C(C=C)CC(C=C)c1ccc(N)cc1: C=CC(CC(C=C)S([CH2-])(=O)=O)c1ccc(N)cc1; 53.4
C=CC(CC(C=C)S(C)(=O)=O)c1ccc([NH])cc1: C=CC(CC(C=C)S(C)(=O)=O)c1ccc([NH-])cc1; 46.4
C=C[C](CC(C=C)c1ccccc1)S(C)(=O)=O: C=C[C-](CC(C=C)c1ccccc1)S(C)(=O)=O; 50.3
C=C[C](CC(C=C)S(C)=O)C(=O)OC: C=C[C-](CC(C=C)S(C)=O)C(=O)OC; 47.0
C=C[C](CC(C=C)C(=O)OC)S(C)=O: C=C[C-](CC(C=C)C(=O)OC)S(C)=O; 41.8
[CH2]S(=O)C(C=C)CC(C=C)C(=O)OC: C=CC(CC(C=C)S([CH2-])=O)C(=O)OC; 45.6